Reaction enthalpies from bond strengths, calculated (isolated molecules, 298.15 K, bond dissociation enthalpies in kcal/mol, machine-learned potential, ±0.5 kcal/mol)

CN(C)C=CS(C)(=O)=O + water, O -> CN(C)C(O)=CS(C)(=O)=O + hydrogen, [H][H]; broken C-H in CN(C)C=CS(C)(=O)=O 106.9, O-H in water, O 118.6; formed C-O in CN(C)C(O)=CS(C)(=O)=O 114.7, H-H in hydrogen, [H][H] 104.1; ΔH 225.5 - 218.8 = 6.7 kcal/mol